# Electron affinities of radicals, computed (isolated molecules, 298.15 K, ±0.5 kcal/mol)

{"radical": "CSC(C[O])CCCl", "anion": "CSC(C[O-])CCCl", "electron_affinity_kcal_per_mol": 55.2}